Electron affinities of radicals (computed, gas phase, 298.15 K, ±0.5 kcal/mol):

radical	anion	electron affinity (kcal/mol)
CS(=O)(=O)Oc1ccc(C[NH])o1	CS(=O)(=O)Oc1ccc(C[NH-])o1	34.0
[CH2]S(=O)(=O)Oc1ccc(CN)o1	[CH2-]S(=O)(=O)Oc1ccc(CN)o1	68.9